Calculated positions (Å) and forces (kcal/mol/Å, ±0.2), distorted molecules. Atoms in the order of the SMILES, hydrogens last

## CN(/C=C/c1ccc(F)cc1)CO

Energy above the relaxed shape: 8.4 kcal/mol

atom x y z Fx Fy Fz
C1 0.030 -0.982 3.389 -0.6 0.1 -0.3
N2 0.433 0.031 2.428 -2.1 -2.8 1.7
C3 -0.128 -0.066 1.166 0.4 0.5 0.3
C4 0.404 0.347 -0.001 -0.3 -0.1 0.7
C5 -0.310 0.315 -1.281 -0.2 0.2 0.1
C6 0.420 0.349 -2.474 0.7 -0.2 -0.2
C7 -0.206 0.302 -3.713 -0.9 0.2 0.4
C8 -1.585 0.223 -3.752 0.0 -0.2 0.2
F9 -2.205 0.179 -4.944 0.1 0.0 -0.1
C10 -2.349 0.201 -2.598 -0.3 0.1 -0.4
C11 -1.706 0.257 -1.370 -0.1 0.2 0.6
C12 1.802 0.444 2.514 -16.4 -115.7 75.5
O13 2.732 -0.544 2.098 1.7 -2.8 0.4
H14 0.538 -1.935 3.227 0.1 -0.1 -0.1
H15 0.257 -0.631 4.393 0.2 0.1 0.1
H16 -1.044 -1.138 3.315 0.0 -0.1 0.0
H17 -1.116 -0.509 1.171 0.0 0.0 0.0
H18 1.414 0.740 -0.038 0.3 0.2 0.1
H19 1.500 0.406 -2.431 -0.3 0.0 0.1
H20 0.356 0.327 -4.634 0.4 0.0 -0.4
H21 -3.427 0.162 -2.670 0.4 -0.1 -0.1
H22 -2.306 0.282 -0.470 0.3 -0.1 -0.4
H23 2.040 0.644 3.556 -0.4 -1.7 0.8
H24 1.905 1.251 2.006 16.8 122.1 -78.8
H25 2.537 -0.763 1.184 0.3 0.1 -0.4

Bond to hydrogen, length, relaxed length, force on H away from its neighbour:
C1–H14 1.092 1.092 0.1
C1–H15 1.088 1.088 0.2
C1–H16 1.088 1.088 0.0
C3–H17 1.083 1.083 0.0
C4–H18 1.084 1.084 0.3
C6–H19 1.082 1.082 -0.3
C7–H20 1.079 1.079 0.5
C10–H21 1.081 1.081 -0.4
C11–H22 1.082 1.082 -0.5
C12–H23 1.087 1.087 0.4
C12–H24 0.959 1.090 146.3
O13–H25 0.960 0.960 0.3

## O=[N+]([O-])C[C@@H](CO)c1ccc(F)cc1

Energy above the relaxed shape: 51.8 kcal/mol

atom x y z Fx Fy Fz
O1 2.996 0.801 0.800 -40.8 -62.0 19.3
N2 2.276 -0.261 1.071 1.6 114.1 -5.7
O3 2.494 -1.346 0.692 27.5 -60.0 -22.8
C4 0.948 -0.045 1.811 44.4 17.6 -35.0
C5 -0.076 0.647 0.896 -40.0 38.5 96.8
C6 0.329 2.130 0.517 -37.6 -44.6 -20.9
O7 0.917 2.791 1.544 -3.1 27.5 29.7
C8 -0.578 -0.197 -0.190 -96.8 -20.1 48.6
C9 -1.925 -0.821 -0.034 65.7 43.5 -9.4
C10 -2.456 -1.522 -1.036 147.8 7.5 -94.0
C11 -1.580 -1.791 -2.239 -6.6 38.6 59.2
F12 -2.084 -2.527 -3.225 0.7 -1.6 -0.1
C13 -0.292 -1.229 -2.331 -89.9 -41.6 1.1
C14 0.107 -0.445 -1.294 135.7 45.5 -21.0
H15 0.775 -1.038 2.144 -21.6 -13.7 5.7
H16 1.296 0.588 2.584 -8.1 16.7 24.1
H17 -0.942 0.870 1.771 40.0 -19.9 -54.8
H18 -0.589 2.651 0.149 15.8 -7.7 13.0
H19 0.966 2.008 -0.312 23.1 6.2 -27.9
H20 1.848 2.595 1.554 11.6 -5.4 -3.2
H21 -2.506 -0.620 0.819 -9.8 6.3 25.1
H22 -3.310 -1.976 -1.052 -116.5 -54.0 4.9
H23 0.243 -1.446 -3.187 30.2 -4.2 -33.3
H24 1.257 0.023 -1.359 -73.4 -27.3 0.7

Bond to hydrogen, length, relaxed length, force on H away from its neighbour:
C4–H15 1.062 1.085 18.1
C4–H16 1.058 1.087 24.9
C5–H17 1.251 1.093 -69.6
C6–H18 1.118 1.089 -20.8
C6–H19 1.053 1.090 35.2
O7–H20 0.951 0.961 12.4
C9–H21 1.051 1.083 27.0
C10–H22 0.967 1.080 128.1
C13–H23 1.032 1.079 44.1
C14–H24 1.243 1.083 -78.2

## C=C[C@@H](OC/C=C\NC(C)=O)C(F)F

Energy above the relaxed shape: 21.2 kcal/mol

atom x y z Fx Fy Fz
C1 -2.886 -0.218 2.463 0.8 0.6 -0.2
C2 -2.102 0.271 1.505 0.8 -2.2 -0.2
C3 -0.658 0.597 1.728 0.5 -5.7 3.7
O4 0.200 -0.107 0.850 23.5 43.2 -14.9
C5 0.494 -1.410 1.130 -151.6 -56.2 8.8
C6 1.141 -2.183 0.114 39.9 3.2 -22.8
C7 1.483 -1.747 -1.104 2.7 -5.0 -6.2
N8 1.128 -0.528 -1.670 1.9 1.3 1.5
C9 1.514 -0.175 -2.936 0.1 -0.1 0.0
C10 1.108 1.217 -3.350 0.0 0.2 0.3
O11 2.154 -0.914 -3.658 0.3 0.1 -0.2
C12 -0.343 2.055 1.449 0.6 1.2 -1.2
F13 -0.695 2.369 0.173 0.2 -0.5 0.7
F14 -1.060 2.848 2.275 0.0 -0.9 0.0
H15 -3.925 -0.444 2.279 -0.3 0.2 0.0
H16 -2.506 -0.399 3.460 0.0 -0.2 0.0
H17 -2.484 0.450 0.509 0.0 0.0 -0.4
H18 -0.385 0.398 2.770 0.0 -0.2 -0.1
H19 0.727 -1.630 2.133 26.6 4.1 29.8
H20 -0.711 -1.934 1.156 60.9 17.1 2.8
H21 1.499 -3.163 0.397 -1.9 1.1 1.8
H22 2.089 -2.353 -1.760 -4.5 -1.8 -2.3
H23 0.616 0.123 -1.100 0.0 0.6 -0.7
H24 0.865 1.209 -4.408 -0.2 0.0 -0.2
H25 1.957 1.883 -3.202 -0.3 -0.2 -0.1
H26 0.265 1.595 -2.776 0.2 0.1 -0.1
H27 0.716 2.278 1.569 -0.1 -0.1 0.0

Bond to hydrogen, length, relaxed length, force on H away from its neighbour:
C1–H15 1.079 1.079 0.2
C1–H16 1.082 1.082 0.0
C2–H17 1.082 1.082 0.4
C3–H18 1.095 1.095 -0.1
C5–H19 1.053 1.097 33.4
C5–H20 1.314 1.095 -62.6
C6–H21 1.081 1.081 -1.2
C7–H22 1.079 1.079 -0.1
N8–H23 1.005 1.005 0.0
C10–H24 1.086 1.086 0.2
C10–H25 1.089 1.089 -0.4
C10–H26 1.088 1.088 -0.2
C12–H27 1.089 1.089 -0.1

## CC(=O)/C=C/[C@@H]1C[C@@H]1O

Energy above the relaxed shape: 27.7 kcal/mol

atom x y z Fx Fy Fz
C1 -1.897 -2.018 0.956 -21.5 -0.4 -15.5
C2 -2.365 -1.276 -0.369 381.3 61.3 206.5
O3 -3.300 -1.430 -0.871 -329.5 -53.9 -177.1
C4 -1.267 -0.284 -0.841 -24.4 -6.2 -10.5
C5 -0.083 -0.011 -0.277 -8.2 -5.9 1.8
C6 0.875 0.960 -0.813 0.7 0.7 -0.4
C7 2.363 0.688 -0.645 0.4 -0.6 -0.8
C8 1.730 1.761 0.150 -1.1 0.9 0.0
O9 1.623 1.518 1.520 0.3 0.3 0.4
H10 -0.996 -2.614 0.809 -1.6 1.6 -4.6
H11 -1.709 -1.333 1.782 -2.1 2.7 -3.9
H12 -2.729 -2.668 1.204 0.7 -4.7 6.6
H13 -1.581 0.212 -1.753 4.5 5.0 -3.0
H14 0.210 -0.516 0.636 0.2 -0.1 0.3
H15 0.571 1.469 -1.717 0.2 0.0 0.1
H16 3.022 0.955 -1.456 0.2 0.0 0.0
H17 2.623 -0.209 -0.103 -0.1 -0.1 0.1
H18 1.934 2.789 -0.122 0.1 -0.3 0.2
H19 0.851 1.986 1.847 0.0 -0.2 -0.2

Bond to hydrogen, length, relaxed length, force on H away from its neighbour:
C1–H10 1.090 1.090 -1.6
C1–H11 1.089 1.089 -1.6
C1–H12 1.085 1.085 3.8
C4–H13 1.085 1.085 3.5
C5–H14 1.084 1.084 0.4
C6–H15 1.081 1.081 -0.1
C7–H16 1.079 1.079 0.1
C7–H17 1.080 1.080 0.1
C8–H18 1.083 1.083 -0.3
O9–H19 0.960 0.960 -0.2

## OC[C@@H]1N[C@@H]1[C@H]1CO1

Energy above the relaxed shape: 50.3 kcal/mol

atom x y z Fx Fy Fz
O1 -1.709 1.473 1.170 58.7 67.7 -64.1
C2 -1.361 0.203 1.252 -25.0 -173.4 81.2
C3 -1.230 -0.692 0.004 83.5 17.7 -4.1
N4 -0.346 -1.986 0.000 -2.3 97.0 12.4
C5 0.178 -0.659 -0.719 -130.9 -78.0 11.0
C6 1.292 0.016 -0.239 25.2 -44.5 130.8
C7 1.995 1.069 -0.886 49.1 -2.5 3.7
O8 1.055 1.340 0.157 2.1 53.9 -6.8
H9 -0.873 1.767 0.649 -47.0 15.7 25.4
H10 -2.222 -0.387 1.762 21.2 26.4 -7.4
H11 -0.529 -0.070 1.965 -4.9 17.8 -16.7
H12 -2.168 -0.604 -0.502 -1.3 -12.9 -26.3
H13 -0.718 -2.613 -0.683 -7.0 -4.6 -15.7
H14 0.083 -0.658 -1.732 -8.3 -9.7 -65.3
H15 1.580 -0.520 0.739 21.8 11.8 -42.6
H16 1.638 1.280 -1.871 1.7 10.7 -10.8
H17 3.103 1.173 -0.674 -36.6 6.9 -4.8

Bond to hydrogen, length, relaxed length, force on H away from its neighbour:
O1–H9 1.028 0.964 -46.6
C2–H10 1.162 1.090 -32.4
C2–H11 1.129 1.093 -18.5
C3–H12 1.069 1.083 12.5
N4–H13 0.999 1.012 16.2
C5–H14 1.017 1.083 65.8
C6–H15 1.152 1.084 -36.2
C7–H16 1.069 1.083 11.5
C7–H17 1.133 1.082 -36.1

## O=C(O)C/C=C/C=N\c1ccc(Cl)cc1

Energy above the relaxed shape: 96.6 kcal/mol

atom x y z Fx Fy Fz
O1 -3.253 3.263 0.514 -83.1 -45.3 -5.8
C2 -2.173 3.501 0.897 45.4 7.9 -34.5
O3 -1.775 4.740 0.785 293.4 -142.6 110.8
C4 -1.128 2.504 1.257 -172.2 -13.3 153.4
C5 -1.673 1.128 1.224 132.2 -30.2 -55.4
C6 -0.831 0.108 0.767 -14.4 132.6 19.5
C7 -1.259 -1.164 0.768 -77.1 -134.2 -4.6
N8 -0.834 -2.310 0.259 37.5 43.7 1.1
C9 0.472 -2.170 -0.437 -32.5 26.8 26.3
C10 1.644 -2.700 0.113 33.8 -62.2 20.9
C11 2.871 -2.726 -0.574 -77.6 92.4 -30.6
C12 2.870 -1.821 -1.731 106.4 -77.3 29.2
Cl13 4.451 -1.754 -2.641 -21.2 -0.6 14.6
C14 1.849 -1.240 -2.304 -111.4 -37.2 144.3
C15 0.564 -1.347 -1.528 25.3 1.4 -84.8
H16 -2.389 5.211 0.562 -250.3 187.0 -92.1
H17 -0.956 2.709 2.417 -9.1 -5.0 -41.9
H18 -0.246 2.594 0.952 161.5 24.3 -79.4
H19 -2.543 0.875 1.623 -87.9 -14.4 35.7
H20 0.078 0.469 0.384 28.9 -3.9 -12.3
H21 -2.303 -1.239 1.214 29.1 -6.1 -8.2
H22 1.632 -3.329 1.054 -9.7 22.7 -25.4
H23 3.749 -3.002 -0.104 35.9 -20.2 11.8
H24 1.927 -0.901 -3.203 2.2 59.6 -117.0
H25 -0.323 -0.974 -2.097 14.8 -5.7 24.4

Bond to hydrogen, length, relaxed length, force on H away from its neighbour:
O3–H16 0.805 0.966 325.7
C4–H17 1.190 1.095 -43.0
C4–H18 0.938 1.089 180.1
C5–H19 0.990 1.084 95.3
C6–H20 1.050 1.083 28.2
C7–H21 1.138 1.088 -29.5
C10–H22 1.132 1.080 -33.6
C11–H23 1.033 1.081 41.3
C14–H24 0.964 1.080 130.3
C15–H25 1.118 1.083 -26.1